Conformers, calculated (isolated molecules, atoms numbered as in the SMILES, hydrogens last, ±0.1 kcal/mol)

**Cc1ccc(CC[C@@H](Br)CF)cc1**

| conformer | shape | energy above the lowest (kcal/mol) |
| --- | --- | --- |
| 1 | C4-C5-C6-C7 73°; C5-C6-C7-C8 57°; C6-C7-C8-Br9 65°; C7-C8-C10-F11 62° | 0.00 |
| 2 | C4-C5-C6-C7 92°; C5-C6-C7-C8 180°; C6-C7-C8-Br9 68°; C7-C8-C10-F11 63° | 0.95 |
| 3 | C4-C5-C6-C7 74°; C5-C6-C7-C8 58°; C6-C7-C8-Br9 65°; C7-C8-C10-F11 -54° | 0.97 |
| 4 | C4-C5-C6-C7 94°; C5-C6-C7-C8 176°; C6-C7-C8-Br9 -67°; C7-C8-C10-F11 56° | 1.43 |
| 5 | C4-C5-C6-C7 105°; C5-C6-C7-C8 -61°; C6-C7-C8-Br9 169°; C7-C8-C10-F11 67° | 1.64 |

**NC(CS)CS**

| conformer | shape | energy above the lowest (kcal/mol) |
| --- | --- | --- |
| 1 | H7-N1-C2-C3 -169°; N1-C2-C3-S4 63°; C2-C3-S4-H12 63°; N1-C2-C5-S6 63°; C2-C5-S6-H15 -48° | 0.00 |
| 2 | H7-N1-C2-C3 63°; N1-C2-C3-S4 -61°; C2-C3-S4-H12 82°; N1-C2-C5-S6 61°; C2-C5-S6-H15 -82° | 0.06 |
| 3 | H7-N1-C2-C3 -57°; N1-C2-C3-S4 -58°; C2-C3-S4-H12 -67°; N1-C2-C5-S6 -60°; C2-C5-S6-H15 79° | 0.15 |
| 4 | H7-N1-C2-C3 -171°; N1-C2-C3-S4 -178°; C2-C3-S4-H12 81°; N1-C2-C5-S6 66°; C2-C5-S6-H15 -47° | 0.29 |
| 5 | H7-N1-C2-C3 -172°; N1-C2-C3-S4 64°; C2-C3-S4-H12 68°; N1-C2-C5-S6 -174°; C2-C5-S6-H15 68° | 0.35 |

**CNC[P@@](C)[C@@H]1O[C@@H](Cl)Cc2nn[nH]c21**

| conformer | shape | energy above the lowest (kcal/mol) |
| --- | --- | --- |
| 1 | C1-N2-C3-P4 -174°; N2-C3-P4-C5 175°; C3-P4-C6-O7 -163°; hydrogen bond N14-H···N2 1.96 Å | 0.00 |
| 2 | C1-N2-C3-P4 168°; N2-C3-P4-C5 -63°; C3-P4-C6-O7 171°; hydrogen bond N14-H···N2 2.09 Å | 2.64 |
| 3 | C1-N2-C3-P4 174°; N2-C3-P4-C5 -177°; C3-P4-C6-O7 -58° | 3.12 |
| 4 | C1-N2-C3-P4 -180°; N2-C3-P4-C5 -36°; C3-P4-C6-O7 -56°; hydrogen bond N2-H···O7 2.19 Å | 3.13 |

**CNC[P@@](C)[C@@H]1O[C@H](Cl)Cc2nn[nH]c21**

| conformer | shape | energy above the lowest (kcal/mol) |
| --- | --- | --- |
| 1 | C1-N2-C3-P4 -174°; N2-C3-P4-C5 177°; C3-P4-C6-O7 -153°; hydrogen bond N14-H···N2 1.99 Å | 0.00 |
| 2 | C1-N2-C3-P4 -70°; N2-C3-P4-C5 -179°; C3-P4-C6-O7 -151°; hydrogen bond N14-H···N2 1.99 Å | 0.51 |
| 3 | C1-N2-C3-P4 -174°; N2-C3-P4-C5 175°; C3-P4-C6-O7 -164°; hydrogen bond N14-H···N2 1.97 Å | 0.56 |
| 4 | C1-N2-C3-P4 175°; N2-C3-P4-C5 -176°; C3-P4-C6-O7 -57° | 3.10 |

**CNC[P@@](C)[C@H]1O[C@H](Cl)Cc2nn[nH]c21**

| conformer | shape | energy above the lowest (kcal/mol) |
| --- | --- | --- |
| 1 | C1-N2-C3-P4 180°; N2-C3-P4-C5 -35°; C3-P4-C6-O7 169°; hydrogen bond N14-H···N2 1.94 Å | 0.00 |
| 2 | C1-N2-C3-P4 -165°; N2-C3-P4-C5 -157°; C3-P4-C6-O7 -157°; hydrogen bond N14-H···N2 2.11 Å | 1.02 |
| 3 | C1-N2-C3-P4 -179°; N2-C3-P4-C5 -34°; C3-P4-C6-O7 -52°; hydrogen bond N2-H···O7 2.19 Å | 1.94 |
| 4 | C1-N2-C3-P4 -177°; N2-C3-P4-C5 80°; C3-P4-C6-O7 -48° | 2.15 |
| 5 | C1-N2-C3-P4 175°; N2-C3-P4-C5 174°; C3-P4-C6-O7 -52° | 2.54 |

**C[C@@H](O)C(=O)OCC(F)(F)F**

| conformer | shape | energy above the lowest (kcal/mol) |
| --- | --- | --- |
| 1 | C1-C2-O3-H16 116°; C1-C2-C4-O5 -115°; C2-C4-O6-C7 -176°; C4-O6-C7-C8 102°; O6-C7-C8-F9 61°; hydrogen bond O3-H···O5 2.08 Å | 0.00 |
| 2 | C1-C2-O3-H16 121°; C1-C2-C4-O5 -119°; C2-C4-O6-C7 -180°; C4-O6-C7-C8 178°; O6-C7-C8-F9 61°; hydrogen bond O3-H···O5 2.08 Å | 0.01 |
| 3 | C1-C2-O3-H16 125°; C1-C2-C4-O5 -119°; C2-C4-O6-C7 179°; C4-O6-C7-C8 -103°; O6-C7-C8-F9 -180°; hydrogen bond O3-H···O5 2.08 Å | 0.24 |